## Conformers of CS(=O)(=O)[C@@H]1CCCO[C@@H](/C=N/c2cc(NN)ccn2)C1, computed (gas phase, atoms numbered as in the SMILES, hydrogens last, machine-learned potential, ±0.004 eV)

conformer,shape,energy above the lowest (eV)
1,C1-S2-C5-C6 -179°; O9-C10-C11-N12 135°; C11-N12-C13-C14 156°; C14-C15-N16-N17 -162°; C15-N16-N17-H36 -81°,0.000
2,C1-S2-C5-C6 -164°; O9-C10-C11-N12 154°; C11-N12-C13-C14 -153°; C14-C15-N16-N17 -164°; C15-N16-N17-H36 98°,0.040
3,C1-S2-C5-C6 -179°; O9-C10-C11-N12 137°; C11-N12-C13-C14 -164°; C14-C15-N16-N17 -18°; C15-N16-N17-H36 143°,0.042
4,C1-S2-C5-C6 -68°; O9-C10-C11-N12 -139°; C11-N12-C13-C14 -158°; C14-C15-N16-N17 20°; C15-N16-N17-H36 37°,0.047
5,C1-S2-C5-C6 60°; O9-C10-C11-N12 146°; C11-N12-C13-C14 156°; C14-C15-N16-N17 -163°; C15-N16-N17-H36 97°,0.062